Enthalpies of isomers, computed (isolated molecules, 298.15 K)

C12H17F2N5O (±0.013 eV):

isomer: enthalpy above the lowest of these (eV)
O=C(N[C@]12CCC[C@@H]1CCNC2)c1nc(C(F)F)n[nH]1: 0.055
O=C(N[C@]12CCC[C@H]1CCNC2)c1nc(C(F)F)n[nH]1: 0.000

C16H24N4O3S (±0.015 eV):

CCOc1[nH]nc(C(=O)[C@H]2C[C@@H](C(C)(C)C)[C@@](N)(C#N)S2)c1OC: 0.092
CCOc1[nH]nc(C(=O)[C@H]2C[C@H](C(C)(C)C)[C@](N)(C#N)S2)c1OC: 0.011
CCOc1[nH]nc(C(=O)[C@H]2C[C@H](C(C)(C)C)[C@@](N)(C#N)S2)c1OC: 0.009
CCOc1[nH]nc(C(=O)[C@H]2C[C@@H](C(C)(C)C)[C@](N)(C#N)S2)c1OC: 0.000

C8H15F3N2 (±0.02 eV):

CN(C)N1CCC(C(F)(F)F)CC1: 1.486
CN(C)C1CCN(C(F)(F)F)CC1: 0.765
CN(C)[C@H]1CCC[C@@H](C(F)(F)F)N1: 0.633
CC(C)N1CCN(C(F)(F)F)CC1: 0.614
NC[C@H]1CC[C@H](N)C[C@@H]1C(F)(F)F: 0.000

C11H10N2O3 (±0.011 eV):

N#Cc1ccc(/C=N\OC(=O)CCO)cc1: 0.114
N#Cc1ccc(/C=N/OC(=O)CCO)cc1: 0.000

C5H11BrO2S (±0.008 eV):

C[S@](=O)[C@@H](Br)CCCO: 0.036
C[S@](=O)[C@H](Br)CCCO: 0.000

C11H9F3 (±0.03 eV):

CC1=C[C@H]1c1ccc(C(F)(F)F)cc1: 1.328
FC(F)(F)C=C=CCc1ccccc1: 0.771
C=C(/C=C/C(F)(F)F)c1ccccc1: 0.089
C=C/C=C/c1ccc(C(F)(F)F)cc1: 0.000

C18H26OS2 (±0.013 eV):

C=C[C@H]1C[C@H]([C@@H](C)c2ccc(CCO)c(S)c2)SC[C@@H]1C: 0.076
C=C[C@H]1C[C@H]([C@H](C)c2ccc(CCO)c(S)c2)SC[C@H]1C: 0.027
C=C[C@H]1C[C@H]([C@@H](C)c2ccc(CCO)c(S)c2)SC[C@H]1C: 0.021
C=C[C@H]1C[C@H]([C@H](C)c2ccc(CCO)c(S)c2)SC[C@@H]1C: 0.000

C17H23N5O2 (±0.015 eV):

COc1nncc(Nc2ccc[nH]2)c1O[C@H]1CC[C@H]2NCCC[C@H]21: 0.088
COc1nncc(Nc2ccc[nH]2)c1O[C@H]1CC[C@@H]2NCCC[C@@H]21: 0.051
COc1nncc(Nc2ccc[nH]2)c1O[C@H]1CC[C@H]2NCCC[C@@H]21: 0.014
COc1nncc(Nc2ccc[nH]2)c1O[C@H]1CC[C@@H]2NCCC[C@H]21: 0.000